Computed geometry (gas phase, Å, at the energy minimum)

23
C9H9NO4
H -1.4308 -0.6796 1.1492
C -0.0686 0.5753 2.2227
O 2.4600 2.8803 3.1605
O -2.3057 -2.9545 -1.6769
H -2.0470 -3.2552 -3.6705
O -0.5936 -2.1362 -2.9025
H 0.9971 -1.3578 -1.9423
H -0.6442 0.4629 -2.2828
C -0.7576 -0.2009 -1.4260
N 1.5524 2.0741 3.3032
H 2.2306 2.6295 0.8022
C -0.6278 0.0414 1.0706
C 1.4339 1.9047 0.8552
C -1.7259 -2.8235 -2.7194
C -0.1738 0.4269 -0.1922
H -0.4099 0.2928 3.2057
H -1.8194 -0.3951 -1.2813
O 1.1056 1.7105 4.3808
C -0.0548 -1.5178 -1.7215
C 0.8603 1.3585 -0.2850
C 0.9557 1.5000 2.0909
H -0.1521 -2.2027 -0.8813
H 1.2156 1.6663 -1.2595
SMILES: O=COCCc1ccc([N+](=O)[O-])cc1

15
C4H7BrO2S
C 1.6382 0.6648 0.5442
H -1.4210 -2.1887 -0.9064
H -2.2021 -0.6456 -1.3243
C 1.8914 1.9678 0.4818
C -1.8414 -1.2697 -0.5145
O 1.1747 -1.2858 -1.0865
H 2.5888 2.4292 1.1656
S 0.5588 -0.0760 -0.6247
C -0.8538 -0.5329 0.3644
Br -3.3950 -1.7704 0.5353
O 0.1319 0.9247 -1.5589
H 2.0923 -0.0174 1.2494
H 1.4112 2.5807 -0.2678
H -0.4962 -1.1656 1.1754
H -1.2776 0.3849 0.7670
SMILES: C=CS(=O)(=O)CCBr

22
C7H12O2S
H -0.5697 1.4655 -3.2091
S -1.2593 -0.5807 -1.4091
C 0.2896 0.1350 -1.8391
H 1.1483 -0.2994 -1.3478
H 0.6722 1.7317 0.7403
C 0.3392 1.0980 -2.7538
C -0.7621 -0.7116 1.3338
H -1.4862 1.0604 0.2437
O -1.0811 -2.0040 -1.3715
H 1.4121 -2.2839 1.0854
H 0.4831 1.5097 2.4719
O -2.2660 0.0062 -2.2459
C -1.5892 -0.0242 0.2507
C 1.0003 1.1285 1.5895
H 1.2856 1.5145 -3.0674
H -2.6482 -0.2597 0.3668
H 2.0684 1.2870 1.7194
H 2.6970 -0.9705 1.3113
H -0.8579 -1.7894 1.2121
H -1.2191 -0.4464 2.2915
C 1.6517 -1.2425 1.2509
C 0.6914 -0.3242 1.3764
SMILES: C=CS(=O)(=O)CCC(=C)C

20
C6H10O3S
H -1.6593 -0.6747 -1.2468
C 0.2426 -2.4624 -1.7436
H 0.3156 -1.7669 -2.5813
H 1.1421 -3.0670 -1.6918
C -1.2630 -0.9920 -0.2836
C 1.2499 1.5392 0.9116
C -1.2048 0.1712 0.6859
C 0.0837 -1.6539 -0.4903
H -0.7410 -0.1099 1.6294
H 0.8770 3.4058 1.7848
C 1.5625 2.5770 1.6796
H -2.1916 0.5861 0.8802
H 1.8669 0.6673 0.7504
O 0.9752 -1.5264 0.3215
O 0.0435 1.2373 -1.3539
O -0.9704 2.7541 0.3396
H -0.6321 -3.0891 -1.9150
S -0.2620 1.5491 0.0167
H 2.5079 2.6113 2.2011
H -1.9425 -1.7560 0.1054
SMILES: C=CS(=O)(=O)CCC(C)=O